Bond dissociation enthalpies, calculated (gas phase, 298.15 K, machine-learned potential, ±0.02 eV)

Cc1ccc(CCC#N)cc1

bond  radicals formed                            bond dissociation enthalpy (eV)
C-C   [CH2]c1ccc(C)cc1 + [CH2]C#N                3.082
C-H   Cc1ccc([CH]CC#N)cc1 + hydrogen atom, [H]   3.863
C-H   [CH2]c1ccc(CCC#N)cc1 + hydrogen atom, [H]  3.886
C-H   Cc1ccc(C[CH]C#N)cc1 + hydrogen atom, [H]   4.048
C-C   methyl radical, [CH3] + N#CCCc1cc[c]cc1    4.493
C-C   Cc1cc[c]cc1 + [CH2]CC#N                    4.520
C-H   Cc1c[c]c(CCC#N)cc1 + hydrogen atom, [H]    4.872
C-H   Cc1[c]cc(CCC#N)cc1 + hydrogen atom, [H]    4.885
C-C   [CH2]Cc1ccc(C)cc1 + [C]#N                  5.270

CC(=O)c1cc(S)no1

bond  radicals formed                            bond dissociation enthalpy (eV)
S-H   CC(=O)c1cc([S])no1 + hydrogen atom, [H]    3.692
C-C   methyl radical, [CH3] + O=[C]c1cc(S)no1    3.860
C-S   CC(=O)c1c[c]no1 + sulfanyl radical, [SH]   4.003
C-H   [CH2]C(=O)c1cc(S)no1 + hydrogen atom, [H]  4.155
C-C   acetyl radical, C[C]=O + Sc1c[c]on1        4.462
C-H   CC(=O)c1[c]c(S)no1 + hydrogen atom, [H]    5.330

Cc1ncc(N)cn1

bond  radicals formed                        bond dissociation enthalpy (eV)
C-H   [CH2]c1ncc(N)cn1 + hydrogen atom, [H]  3.940
N-H   Cc1ncc([NH])cn1 + hydrogen atom, [H]   3.950
C-C   methyl radical, [CH3] + Nc1cn[c]nc1    4.468
C-N   Cc1nc[c]cn1 + amino radical, [NH2]     4.538
C-H   Cc1n[c]c(N)cn1 + hydrogen atom, [H]    4.558

CC(O)C(=O)OCN

bond  radicals formed                          bond dissociation enthalpy (eV)
C-C   methyl radical, [CH3] + NCOC(=O)[CH]O    3.371
C-H   C[C](O)C(=O)OCN + hydrogen atom, [H]     3.556
C-C   C[CH]O + NCO[C]=O                        3.919
C-O   C[CH]C(=O)OCN + hydroxyl radical, [OH]   3.952
C-O   CC(O)C([O])=O + [CH2]N                   3.952
C-N   [CH2]OC(=O)C(C)O + amino radical, [NH2]  4.017
C-H   CC(O)C(=O)O[CH]N + hydrogen atom, [H]    4.260
C-O   CC(O)[C]=O + NC[O]                       4.424
C-H   [CH2]C(O)C(=O)OCN + hydrogen atom, [H]   4.461
N-H   CC(O)C(=O)OC[NH] + hydrogen atom, [H]    4.560
O-H   CC([O])C(=O)OCN + hydrogen atom, [H]     4.798

C[SiH2]NC(C)=O

bond  radicals formed                          bond dissociation enthalpy (eV)
C-C   C[SiH2]N[C]=O + methyl radical, [CH3]    3.830
C-Si  methyl radical, [CH3] + CC(=O)N[SiH2]    3.991
Si-H  C[SiH]NC(C)=O + hydrogen atom, [H]       4.068
C-H   [CH2]C(=O)N[SiH2]C + hydrogen atom, [H]  4.251
C-H   [CH2][SiH2]NC(C)=O + hydrogen atom, [H]  4.403
C-N   C[SiH2][NH] + acetyl radical, C[C]=O     4.525
N-H   C[SiH2][N]C(C)=O + hydrogen atom, [H]    4.836
N-Si  C[SiH2] + CC([NH])=O                     4.930

CC(C)c1oc(Br)cc1CN

bond  radicals formed                               bond dissociation enthalpy (eV)
C-C   methyl radical, [CH3] + C[CH]c1oc(Br)cc1CN    3.170
C-N   [CH2]c1cc(Br)oc1C(C)C + amino radical, [NH2]  3.192
C-H   C[C](C)c1oc(Br)cc1CN + hydrogen atom, [H]     3.628
C-H   CC(C)c1oc(Br)cc1[CH]N + hydrogen atom, [H]    3.629
C-Br  CC(C)c1o[c]cc1CN + bromine atom, [Br]         3.734
N-H   CC(C)c1oc(Br)cc1C[NH] + hydrogen atom, [H]    4.363
C-C   CC(C)c1[c]cc(Br)o1 + [CH2]N                   4.433
C-H   [CH2]C(C)c1oc(Br)cc1CN + hydrogen atom, [H]   4.453
C-C   isopropyl radical, C[CH]C + NCc1[c]oc(Br)c1   4.818
C-H   CC(C)c1oc(Br)[c]c1CN + hydrogen atom, [H]     5.233